**Computed geometry (gas phase, Å, at the energy minimum)**

CC(=O)[C@H]1CC[C@H]1[C@@H]1CO1, C8H12O2

22
C8H12O2
O -1.4558 1.7020 0.2238
H -1.0596 0.8110 -2.1539
C -1.7532 1.4071 1.5933
H 0.0484 -2.4464 1.5124
H -2.6043 0.7541 1.7414
C 0.4071 -1.4206 1.4611
H -1.4898 -0.9213 0.3323
H -1.6760 2.2511 2.2657
C 0.5656 -0.8194 -0.6086
C -0.5510 0.8692 0.9619
O 1.9053 1.0269 -1.2771
H 0.5530 -1.0453 2.4726
C 0.9114 0.3624 -1.4815
C -0.0635 0.6890 -2.5795
C -0.4815 -0.5601 0.5290
H 2.1764 -2.1373 0.2478
H 0.2272 -1.6502 -1.2290
H -0.1027 -0.1357 -3.2922
C 1.5754 -1.2584 0.4647
H 0.3971 1.3515 1.1807
H 0.2374 1.6010 -3.0852
H 2.2332 -0.4305 0.7203

Rotational constants (GHz): 1.654, 1.296, 0.880

CC(=O)[C@H]1CC[C@@H]1[C@H]1CO1, C8H12O2

22
C8H12O2
C 1.3452 -1.5469 0.2176
H 1.4872 -0.6822 -2.6625
C 0.6158 1.2858 -2.2796
C -0.0908 0.0402 0.4456
O -2.3408 0.0293 -0.3264
H 0.9683 -0.7340 2.2983
C -2.0078 1.0284 1.8118
H -0.3044 -1.7875 1.6433
O 1.8377 1.0831 -1.5576
H -0.3929 -1.4212 -1.1183
C 0.4120 -0.7826 -0.7511
C 1.0382 -0.0569 -1.8971
C 0.4677 -1.0610 1.3907
H 1.4499 -2.6197 0.0776
H 0.4913 0.9577 0.5614
H -0.1750 1.7645 -1.7149
H -3.0916 1.0319 1.8725
H 0.7405 1.6216 -3.3005
H -1.6403 2.0557 1.8078
C -1.5597 0.3389 0.5486
H -1.5807 0.5376 2.6863
H 2.3300 -1.0828 0.2467

Rotational constants (GHz): 1.918, 1.052, 0.829

C#C[C@](O)(CC(=C)C)OC, C8H12O2

22
C8H12O2
C 1.6459 0.4222 -0.4089
H 3.5594 -0.0252 0.3645
C -2.9094 1.6098 1.0408
C 0.3294 1.1132 -0.1695
H -0.1012 1.4695 -1.1045
O -0.2194 -0.3378 1.7002
O -0.9833 -0.8270 -0.4360
H -2.0341 -2.5068 -0.7931
H 1.0297 -1.0669 -1.8153
H 1.7285 0.3694 -2.5398
H 0.4641 1.9639 0.4962
C 2.6144 0.4794 0.5126
H -1.6363 -2.2554 0.9236
C -0.7034 0.1882 0.4957
C -1.9214 0.9559 0.8248
C 1.8141 -0.3215 -1.6993
H 2.7865 -0.8069 -1.7498
H -2.9185 -1.2905 0.1556
H 2.4911 1.0531 1.4219
H 0.6960 -0.5969 1.5335
H -3.7802 2.1815 1.2457
C -1.9519 -1.7714 0.0010

Rotational constants (GHz): 2.070, 0.946, 0.825